Effects of one substituent, calculated (isolated molecules, 298.15 K, ±2 kJ/mol):

Bond dissociation enthalpy:

substituent: molecule; product; bond dissociation enthalpy (kJ/mol)
- hydroxy: O=[N+]([O-])c1ccc(CCO)cc1; O=[N+]([O-])c1ccc([CH]CO)cc1 + [H]; 373
- aminomethyl: NCCCc1ccc([N+](=O)[O-])cc1; NCC[CH]c1ccc([N+](=O)[O-])cc1 + [H]; 365
- formyl: O=CCCc1ccc([N+](=O)[O-])cc1; O=CC[CH]c1ccc([N+](=O)[O-])cc1 + [H]; 367
- cyanomethyl: N#CCCCc1ccc([N+](=O)[O-])cc1; N#CCC[CH]c1ccc([N+](=O)[O-])cc1 + [H]; 373
- 2-thienyl: O=[N+]([O-])c1ccc(CCc2cccs2)cc1; O=[N+]([O-])c1ccc([CH]Cc2cccs2)cc1 + [H]; 372
- H: CCc1ccc([N+](=O)[O-])cc1; C[CH]c1ccc([N+](=O)[O-])cc1 + [H]; 363
- amino: NCCc1ccc([N+](=O)[O-])cc1; NC[CH]c1ccc([N+](=O)[O-])cc1 + [H]; 370

Proton affinity:

substituent: molecule; product; proton affinity (kJ/mol)
- ethynyl: C#CCC(O)(OC)P(C)C; C#CCC(O)([OH+]C)P(C)C; 849
- cyclopropyl: COC(O)(CC1CC1)P(C)C; C[OH+]C(O)(CC1CC1)P(C)C; 860
- H: COC(C)(O)P(C)C; C[OH+]C(C)(O)P(C)C; 843
- phenoxy: COC(O)(COc1ccccc1)P(C)C; C[OH+]C(O)(COc1ccccc1)P(C)C; 856
- formyl: COC(O)(CC=O)P(C)C; C[OH+]C(O)(CC=O)P(C)C; 873
- 2-oxopropyl: COC(O)(CCC(C)=O)P(C)C; C[OH+]C(O)(CCC(C)=O)P(C)C; 922
- hydroxy: COC(O)(CO)P(C)C; C[OH+]C(O)(CO)P(C)C; 850